Reaction enthalpies from bond strengths (calculated, isolated molecules, 298.15 K, bond dissociation enthalpies in kcal/mol, from a machine-learned potential, ±0.5 kcal/mol)

CC1CCCC(CN)C1 + O (water) → CC1CCCC(O)C1 + CN (methylamine): ΔH 11.4 kcal/mol
  broken: C-C in CC1CCCC(CN)C1 81.4, O-H in O (water) 118.6
  formed: C-O in CC1CCCC(O)C1 95.9, C-H in CN (methylamine) 92.7

CCC1CCCC(C(C)C)C1 + BrBr (bromine) → Br (hydrogen bromide) + CC(C)C1CCCC(C(C)Br)C1: ΔH -13.9 kcal/mol
  broken: H-C in CCC1CCCC(C(C)C)C1 98.7, Br-Br in BrBr (bromine) 46.0
  formed: H-Br in Br (hydrogen bromide) 87.2, C-Br in CC(C)C1CCCC(C(C)Br)C1 71.4

CCC1CCCC(CO)C1 + C (methane) → CCC1CCCC(CC)C1 + O (water): ΔH -8.9 kcal/mol
  broken: C-O in CCC1CCCC(CO)C1 94.1, C-H in C (methane) 104.7
  formed: C-C in CCC1CCCC(CC)C1 89.1, O-H in O (water) 118.6